**Calculated enthalpies of isomers of C18H27N3OSi (isolated molecules, 298.15 K, ±1.4 kJ/mol)**

isomer: enthalpy above the lowest of these (kJ/mol)
CC(C)(C)c1c(N)c(C=O)cc2c1[C@@H](C#N)N[C@H]([Si](C)(C)C)C2: 0
CC(C)(C)c1c(N)c(C=O)cc2c1[C@@H](C#N)N[C@@H]([Si](C)(C)C)C2: 4